Calculated positions (Å) and forces (eV/Å, ±0.009), one bond to hydrogen stretched or pressed. Atoms in the order of the SMILES, hydrogens last

molecule           bond    relaxed length (Å)  length (Å)  force on H, away from its neighbour (eV/Å)  energy above the relaxed shape (eV)
C=CCC(O)(O)CN(C)C  C9–H20  1.088               0.958       6.420                                       0.369
C=CC[SiH3]         C1–H6   1.082               1.407       -4.725                                      1.036

C=CCC(O)(O)CN(C)C

atom x y z Fx Fy Fz
C1 1.030 2.202 -3.166 -0.001 0.011 -0.022
C2 0.874 0.937 -2.775 -0.002 -0.017 -0.009
C3 1.265 0.428 -1.423 -0.007 0.020 0.005
C4 0.033 0.142 -0.565 0.032 -0.013 0.004
O5 -0.731 -0.824 -1.229 0.015 0.013 -0.017
O6 -0.707 1.330 -0.365 -0.005 -0.004 -0.004
C7 0.417 -0.384 0.818 -0.038 -0.023 -0.024
N8 -0.721 -1.030 1.462 0.108 0.055 -0.075
C9 -0.292 -2.108 2.338 4.926 2.662 -2.391
C10 -1.543 -0.081 2.205 0.017 -0.009 0.001
H11 0.712 2.531 -4.146 0.004 -0.005 0.017
H12 1.493 2.934 -2.519 -0.002 0.006 0.003
H13 0.403 0.223 -3.440 0.004 0.007 0.007
H14 1.834 -0.497 -1.519 -0.003 -0.006 0.002
H15 1.879 1.166 -0.905 -0.003 -0.005 -0.005
H16 -1.251 -1.240 -0.524 -0.012 -0.010 0.018
H17 -0.896 1.688 -1.239 -0.001 0.007 -0.002
H18 0.833 0.430 1.423 0.007 0.011 0.002
H19 1.193 -1.136 0.670 -0.023 0.021 0.007
H20 -1.061 -2.533 2.719 -5.180 -2.822 2.534
H21 0.343 -1.750 3.162 0.098 0.050 -0.042
H22 0.264 -2.851 1.769 0.080 0.054 -0.029
H23 -1.866 0.719 1.548 -0.007 -0.002 0.005
H24 -0.989 0.357 3.048 0.009 0.004 0.004
H25 -2.417 -0.596 2.599 -0.016 -0.007 0.008

C=CC[SiH3]

atom x y z Fx Fy Fz
C1 -0.105 1.197 1.659 2.771 -1.968 2.057
C2 -0.686 0.612 0.610 0.376 -0.309 0.232
C3 -0.340 -0.748 0.093 -0.019 -0.027 -0.012
Si4 0.625 -0.645 -1.514 0.016 0.003 -0.002
H5 -0.375 2.198 1.963 0.209 -0.056 0.217
H6 0.881 0.533 2.411 -3.310 2.223 -2.535
H7 -1.439 1.161 0.055 0.001 0.080 0.061
H8 0.261 -1.293 0.825 -0.022 0.047 0.000
H9 -1.245 -1.333 -0.087 -0.012 0.000 -0.012
H10 -0.141 0.134 -2.508 -0.004 0.004 -0.004
H11 1.917 0.027 -1.276 0.000 -0.001 -0.004
H12 0.874 -1.996 -2.057 -0.006 0.004 0.003